## Vibrations, calculated (gas phase, harmonic)

### CP(C)[C@@]1([Si](C)(C)C)CCC[C@H]2OCCC[C@@H]21, C14H29OPSi

Harmonic vibrations (cm^-1): 46, 82, 86, 100, 136, 148, 153, 169, 172, 187, 198, 204, 218, 228, 231, 238, 243, 246, 257, 265, 283, 308, 321, 338, 362, 379, 392, 433, 455, 490, 536, 550, 610, 666, 682, 685, 686, 696, 716, 744, 773, 795, 821, 832, 851, 858, 861, 868, 871, 880, 887, 904, 914, 936, 947, 962, 1006, 1018, 1035, 1061, 1072, 1101, 1128, 1138, 1161, 1170, 1207, 1216, 1235, 1273, 1287, 1290, 1294, 1298, 1309, 1317, 1322, 1326, 1335, 1349, 1368, 1375, 1380, 1385, 1396, 1412, 1417, 1455, 1457, 1462, 1466, 1469, 1472, 1474, 1478, 1483, 1485, 1486, 1493, 1498, 1500, 1507, 1510, 2971, 2980, 3010, 3020, 3024, 3027, 3029, 3029, 3031, 3032, 3033, 3034, 3035, 3076, 3083, 3086, 3091, 3092, 3101, 3102, 3104, 3108, 3112, 3113, 3125, 3126, 3127, 3130, 3138
Zero-point energy: 11.112 eV
Entropy at 298.15 K (vibrations below 60 cm^-1 counted as 60): 601.9 J/(mol K)
Rotational constants (GHz): 0.498, 0.333, 0.305

### CP(C)[C@@]1([Si](C)(C)C)CCC[C@H]2OCCC[C@H]21, C14H29OPSi

Harmonic vibrations (cm^-1): 63, 77, 110, 120, 132, 149, 155, 158, 168, 195, 202, 204, 219, 233, 236, 253, 259, 268, 274, 288, 293, 323, 330, 338, 348, 362, 406, 430, 460, 514, 534, 624, 631, 671, 682, 687, 694, 699, 706, 748, 773, 786, 795, 839, 853, 860, 863, 870, 873, 878, 882, 902, 921, 930, 960, 967, 976, 1010, 1023, 1050, 1066, 1080, 1125, 1143, 1162, 1177, 1183, 1218, 1234, 1255, 1287, 1291, 1294, 1302, 1309, 1315, 1320, 1330, 1345, 1357, 1367, 1372, 1378, 1386, 1405, 1406, 1421, 1455, 1458, 1463, 1468, 1469, 1475, 1478, 1479, 1483, 1486, 1491, 1493, 1499, 1503, 1513, 1518, 2990, 2995, 3019, 3020, 3025, 3026, 3027, 3029, 3031, 3033, 3034, 3040, 3068, 3074, 3080, 3086, 3090, 3095, 3099, 3100, 3101, 3107, 3108, 3122, 3136, 3141, 3150, 3150, 3156
Zero-point energy: 11.137 eV
Entropy at 298.15 K (vibrations below 60 cm^-1 counted as 60): 594.8 J/(mol K)
Rotational constants (GHz): 0.522, 0.339, 0.279

### COc1cc(C(N)=O)no1, C5H6N2O3

Harmonic vibrations (cm^-1): 53, 111, 139, 140, 203, 252, 257, 352, 379, 469, 546, 565, 639, 652, 706, 731, 765, 805, 966, 1005, 1007, 1083, 1104, 1142, 1188, 1230, 1321, 1363, 1470, 1505, 1511, 1519, 1537, 1627, 1653, 1771, 3044, 3122, 3184, 3307, 3600, 3745
Zero-point energy: 3.209 eV
Entropy at 298.15 K (vibrations below 60 cm^-1 counted as 60): 400.1 J/(mol K)
Rotational constants (GHz): 3.491, 0.790, 0.647

### C/C=C/C=C/SC, C6H10S

Harmonic vibrations (cm^-1): 47, 83, 108, 156, 179, 216, 248, 301, 334, 415, 529, 738, 767, 841, 848, 944, 946, 977, 999, 1006, 1063, 1109, 1174, 1231, 1309, 1327, 1336, 1359, 1418, 1478, 1488, 1492, 1500, 1630, 1703, 3032, 3048, 3091, 3119, 3136, 3137, 3142, 3145, 3151, 3156
Zero-point energy: 3.872 eV
Entropy at 298.15 K (vibrations below 60 cm^-1 counted as 60): 397.2 J/(mol K)
Rotational constants (GHz): 11.306, 0.648, 0.623

### C/C=C\C=C/SC, C6H10S

Harmonic vibrations (cm^-1): 37, 53, 105, 122, 165, 226, 248, 325, 484, 506, 660, 695, 739, 773, 786, 938, 941, 977, 998, 1003, 1026, 1058, 1144, 1226, 1285, 1350, 1366, 1417, 1453, 1478, 1490, 1492, 1497, 1608, 1693, 3037, 3050, 3092, 3135, 3140, 3151, 3152, 3162, 3169, 3189
Zero-point energy: 3.883 eV
Entropy at 298.15 K (vibrations below 60 cm^-1 counted as 60): 397.7 J/(mol K)
Rotational constants (GHz): 8.884, 0.803, 0.751

### CCc1nc(Cc2cccc(O)c2)ns1, C11H12N2OS

Harmonic vibrations (cm^-1): 13, 28, 37, 45, 127, 178, 199, 232, 242, 270, 313, 345, 354, 372, 440, 450, 528, 542, 564, 586, 634, 643, 700, 723, 745, 782, 801, 821, 839, 874, 901, 936, 966, 981, 987, 1010, 1017, 1081, 1093, 1100, 1166, 1178, 1188, 1194, 1205, 1296, 1300, 1332, 1345, 1350, 1361, 1379, 1413, 1467, 1482, 1489, 1494, 1504, 1515, 1542, 1547, 1652, 1659, 3049, 3055, 3066, 3099, 3129, 3133, 3138, 3163, 3183, 3198, 3213, 3842
Zero-point energy: 5.816 eV
Entropy at 298.15 K (vibrations below 60 cm^-1 counted as 60): 493.3 J/(mol K)
Rotational constants (GHz): 0.874, 0.330, 0.266